# Isomers, calculated (gas phase, 298.15 K, ±0.012 eV)

## C11H22O2Si

isomer: relative enthalpy (eV)
CC(C)(C)C(=O)/C=C/[C@H](O)[Si](C)(C)C: 0.000
CC(C)(C)C(=O)/C=C\[C@H](O)[Si](C)(C)C: 0.042

## C14H17ClN2O

C[C@H]1C[C@@H](C#Cc2cn[nH]c2Cl)CCC[C@@H]1C=O: 0.000
C[C@H]1C[C@H](C#Cc2cn[nH]c2Cl)CCC[C@@H]1C=O: 0.026
C[C@H]1C[C@H](C#Cc2cn[nH]c2Cl)CCC[C@H]1C=O: 0.074
C[C@H]1C[C@@H](C#Cc2cn[nH]c2Cl)CCC[C@H]1C=O: 0.087

## C15H14F3N3O2

O=C(Oc1cccc2nnncc12)[C@H]1CCC[C@@H](C(F)(F)F)C1: 0.000
O=C(Oc1cccc2nnncc12)[C@H]1CCC[C@H](C(F)(F)F)C1: 0.068

## C16H21N

C=C[C@@H](C[C@@H](C=C)C1CCC1)c1ccncc1: 0.000
C=C[C@H](C[C@@H](C=C)C1CCC1)c1ccncc1: 0.029

## C16H16ClN3O

C[C@H](C#C[C@]1(Cl)CCOC1)Cc1cncc2nccnc12: 0.000
C[C@H](C#C[C@@]1(Cl)CCOC1)Cc1cncc2nccnc12: 0.012

## C7H14ClNO2S

CS(=O)(=O)[C@H]1CC[C@H](Cl)C[C@@H]1N: 0.000
CS(=O)(=O)[C@H]1CC[C@H](Cl)C[C@H]1N: 0.009
CS(=O)(=O)[C@H]1CC[C@@H](Cl)C[C@@H]1N: 0.015
CS(=O)(=O)[C@H]1CC[C@@H](Cl)C[C@H]1N: 0.092